# Bond lengths and angles, computed (isolated molecules, atoms numbered as in the SMILES, hydrogens last)

## CN[C@@H]1c2c[nH]nc2N([Si](C)(C)C)[C@@H]1C

bond: length (Å)
- C1-N2: 1.456
- N2-C3: 1.451
- C3-C4: 1.507
- C4:C5: 1.373
- C5:N6: 1.361
- N6:N7: 1.369
- N7:C8: 1.321
- C8-N9: 1.383
- N9-Si10: 1.741
- Si10-C11: 1.858
- Si10-C12: 1.864
- Si10-C13: 1.866
- N9-C14: 1.484
- C14-C15: 1.523
- C14-C3: 1.567
- C8:C4: 1.404

angle: value (degrees)
- C1-N2-C3: 111.7
- N2-C3-C4: 119.5
- N2-C3-C14: 112.6
- C4-C3-C14: 100.7
- C3-C4-C5: 147.6
- C3-C4-C8: 108.0
- C5-C4-C8: 104.1
- C4-C5-N6: 106.0
- C5-N6-N7: 113.7
- N6-N7-C8: 102.0
- N7-C8-N9: 132.5
- N7-C8-C4: 114.3
- N9-C8-C4: 113.3
- C8-N9-Si10: 125.5

## CN[C@@H]1c2c[nH]nc2N([Si](C)(C)C)[C@H]1C

bond: length (Å)
- C1-N2: 1.455
- N2-C3: 1.462
- C3-C4: 1.504
- C4:C5: 1.374
- C5:N6: 1.359
- N6:N7: 1.369
- N7:C8: 1.321
- C8-N9: 1.382
- N9-Si10: 1.740
- Si10-C11: 1.859
- Si10-C12: 1.864
- Si10-C13: 1.864
- N9-C14: 1.486
- C14-C15: 1.521
- C14-C3: 1.558
- C8:C4: 1.405

angle: value (degrees)
- C1-N2-C3: 112.3
- N2-C3-C4: 114.6
- N2-C3-C14: 110.1
- C4-C3-C14: 100.4
- C3-C4-C5: 147.4
- C3-C4-C8: 108.2
- C5-C4-C8: 104.1
- C4-C5-N6: 106.0
- C5-N6-N7: 113.8
- N6-N7-C8: 101.9
- N7-C8-N9: 132.6
- N7-C8-C4: 114.2
- N9-C8-C4: 113.1
- C8-N9-Si10: 125.8

## CN[C@@H]1c2cc(C(C)C)c(NN)c(S(C)(=O)=O)c2C[C@H]1C=O

bond: length (Å)
- C1-N2: 1.453
- N2-C3: 1.453
- C3-C4: 1.506
- C4:C5: 1.387
- C5:C6: 1.388
- C6-C7: 1.514
- C7-C8: 1.527
- C7-C9: 1.529
- C6:C10: 1.413
- C10-N11: 1.410
- N11-N12: 1.437
- C10:C13: 1.413
- C13-S14: 1.770
- S14-C15: 1.766
- S14=O16: 1.432
- S14=O17: 1.441
- C13:C18: 1.401
- C18-C19: 1.512
- C19-C20: 1.528
- C20-C21: 1.507
- C21=O22: 1.208
- C20-C3: 1.563
- C18:C4: 1.384

angle: value (degrees)
- C1-N2-C3: 114.4
- N2-C3-C4: 110.4
- N2-C3-C20: 116.6
- C4-C3-C20: 101.2
- C3-C4-C5: 127.2
- C3-C4-C18: 111.8
- C5-C4-C18: 121.0
- C4-C5-C6: 121.0
- C5-C6-C7: 119.4
- C5-C6-C10: 119.0
- C7-C6-C10: 121.6
- C6-C7-C8: 111.0
- C6-C7-C9: 111.2
- C8-C7-C9: 110.8

## CN[C@@H]1c2cc(OC(F)(F)F)ccc2O[C@@H](Cl)[C@H]1S

bond: length (Å)
- C1-N2: 1.457
- N2-C3: 1.451
- C3-C4: 1.515
- C4:C5: 1.392
- C5:C6: 1.383
- C6-O7: 1.394
- O7-C8: 1.343
- C8-F9: 1.335
- C8-F10: 1.334
- C8-F11: 1.319
- C6:C12: 1.389
- C12:C13: 1.387
- C13:C14: 1.387
- C14-O15: 1.379
- O15-C16: 1.387
- C16-Cl17: 1.811
- C16-C18: 1.519
- C18-S19: 1.804
- C18-C3: 1.535
- C14:C4: 1.393

angle: value (degrees)
- C1-N2-C3: 115.5
- N2-C3-C4: 111.1
- N2-C3-C18: 115.5
- C4-C3-C18: 108.5
- C3-C4-C5: 120.4
- C3-C4-C14: 121.4
- C5-C4-C14: 118.2
- C4-C5-C6: 120.6
- C5-C6-O7: 113.9
- C5-C6-C12: 121.2
- O7-C6-C12: 124.8
- C6-O7-C8: 120.4
- O7-C8-F9: 112.7
- O7-C8-F10: 112.8